**Calculated conformers of CC#C[C@H](O)[C@H](C)O (isolated molecules, atoms numbered as in the SMILES, hydrogens last, ±0.4 kJ/mol)**

conformer: shape | energy above the lowest (kJ/mol)
1: C3-C4-O5-H13 -35°; C3-C4-C6-C7 -65°; C4-C6-O8-H18 -45°; hydrogen bond O8-H···O5 2.19 Å | 0.00
2: C3-C4-O5-H13 -73°; C3-C4-C6-C7 -177°; C4-C6-O8-H18 -63° | 1.28
3: C3-C4-O5-H13 -163°; C3-C4-C6-C7 -64°; C4-C6-O8-H18 83°; hydrogen bond O5-H···O8 2.15 Å | 7.18
4: C3-C4-O5-H13 49°; C3-C4-C6-C7 61°; C4-C6-O8-H18 65° | 7.24
5: C3-C4-O5-H13 32°; C3-C4-C6-C7 -173°; C4-C6-O8-H18 49°; hydrogen bond O8-H···O5 2.26 Å | 7.51